Bond lengths and angles, calculated (isolated molecules, atoms numbered as in the SMILES, hydrogens last):

**C1CC[C@@H]2C[C@@H]3CCCC[C@]23CSC1**

bond,length (Å)
C1-C2,1.525
C2-C3,1.528
C3-C4,1.517
C4-C5,1.543
C5-C6,1.543
C6-C7,1.523
C7-C8,1.525
C8-C9,1.540
C9-C10,1.538
C10-C11,1.523
C11-C12,1.521
C12-S13,1.813
S13-C14,1.817
C14-C1,1.534
C11-C4,1.560
C11-C6,1.566

angle,value (degrees)
C2-C1-C14,117.6
C1-C2-C3,117.5
C2-C3-C4,116.2
C3-C4-C5,118.4
C3-C4-C11,121.6
C5-C4-C11,89.1
C4-C5-C6,89.2
C5-C6-C7,119.5
C5-C6-C11,88.9
C7-C6-C11,115.5
C6-C7-C8,109.0
C7-C8-C9,110.8
C8-C9-C10,113.0
C9-C10-C11,111.5

**C1CC[C@@H]2C[C@H]3CCCC[C@@]23CSC1**

bond,length (Å)
C1-C2,1.526
C2-C3,1.528
C3-C4,1.526
C4-C5,1.551
C5-C6,1.541
C6-C7,1.519
C7-C8,1.525
C8-C9,1.524
C9-C10,1.525
C10-C11,1.532
C11-C12,1.523
C12-S13,1.805
S13-C14,1.805
C14-C1,1.536
C11-C4,1.571
C11-C6,1.555

angle,value (degrees)
C2-C1-C14,114.6
C1-C2-C3,117.3
C2-C3-C4,116.6
C3-C4-C5,111.8
C3-C4-C11,118.7
C5-C4-C11,87.4
C4-C5-C6,88.7
C5-C6-C7,121.9
C5-C6-C11,88.3
C7-C6-C11,118.8
C6-C7-C8,112.9
C7-C8-C9,110.4
C8-C9-C10,110.0
C9-C10-C11,113.0

**C1CC[C@@H]2C[C@H]3CCCC[C@]23CSC1**

bond,length (Å)
C1-C2,1.535
C2-C3,1.532
C3-C4,1.507
C4-C5,1.560
C5-C6,1.535
C6-C7,1.508
C7-C8,1.541
C8-C9,1.542
C9-C10,1.546
C10-C11,1.528
C11-C12,1.527
C12-S13,1.825
S13-C14,1.819
C14-C1,1.547
C11-C4,1.573
C11-C6,1.542

angle,value (degrees)
C2-C1-C14,121.9
C1-C2-C3,117.4
C2-C3-C4,108.5
C3-C4-C5,124.2
C3-C4-C11,116.8
C5-C4-C11,89.0
C4-C5-C6,87.8
C5-C6-C7,134.0
C5-C6-C11,91.1
C7-C6-C11,114.1
C6-C7-C8,103.9
C7-C8-C9,114.8
C8-C9-C10,116.5
C9-C10-C11,107.2

**COCC(=O)O/N=C/c1ccc(OC)cc1**

bond,length (Å)
C1-O2,1.415
O2-C3,1.392
C3-C4,1.522
C4=O5,1.194
C4-O6,1.369
O6-N7,1.415
N7=C8,1.278
C8-C9,1.457
C9:C10,1.390
C10:C11,1.394
C11:C12,1.391
C12-O13,1.353
O13-C14,1.416
C12:C15,1.402
C15:C16,1.377
C16:C9,1.404

angle,value (degrees)
C1-O2-C3,113.0
O2-C3-C4,111.9
C3-C4-O5,125.2
C3-C4-O6,117.0
O5-C4-O6,117.8
C4-O6-N7,113.0
O6-N7-C8,108.9
N7-C8-C9,121.1
C8-C9-C10,119.0
C8-C9-C16,122.3
C10-C9-C16,118.8
C9-C10-C11,121.4
C10-C11-C12,119.2
C11-C12-O13,124.5

**COCC(=O)O/N=C\c1ccc(OC)cc1**

bond,length (Å)
C1-O2,1.415
O2-C3,1.393
C3-C4,1.521
C4=O5,1.194
C4-O6,1.369
O6-N7,1.413
N7=C8,1.282
C8-C9,1.460
C9:C10,1.406
C10:C11,1.378
C11:C12,1.397
C12-O13,1.352
O13-C14,1.417
C12:C15,1.393
C15:C16,1.390
C16:C9,1.399

angle,value (degrees)
C1-O2-C3,113.1
O2-C3-C4,111.8
C3-C4-O5,125.3
C3-C4-O6,117.2
O5-C4-O6,117.5
C4-O6-N7,112.9
O6-N7-C8,111.7
N7-C8-C9,133.9
C8-C9-C10,115.6
C8-C9-C16,126.4
C10-C9-C16,117.9
C9-C10-C11,121.7
C10-C11-C12,119.7
C11-C12-O13,115.8